## Heats of reaction (computed, isolated molecules, 298.15 K, machine-learned potential, ±0.5 kcal/mol)

reaction	ΔH (kcal/mol)
CSCC(C)O → CC=CSC + water (O)	11.7
CSCC(C)O → C=CCSC + water (O)	13.5
CSCC(C)O + hydrogen peroxide (OO) → CC(O)CS(C)=O + water (O)	-53.3
CSCC(C)O + chlorine (ClCl) → CSCC(C)(O)Cl + hydrogen chloride (Cl)	-35.0
CSCC(C)S + hydrogen peroxide (OO) → CC(S)CS(C)=O + water (O)	-51.8
CSCC(C)S + methane (C) → CC(C)S + dimethyl sulfide (CSC)	3.9
CSCC(C)S + chlorine (ClCl) → CC(S)CSCCl + hydrogen chloride (Cl)	-26.8
CSCC(C)S + chlorine (ClCl) → CSCC(C)(S)Cl + hydrogen chloride (Cl)	-29.3
CSCC(C)S(C)(=O)=O + chlorine (ClCl) → CC(CSCCl)S(C)(=O)=O + hydrogen chloride (Cl)	-27.2
CSCC(C)S(C)(=O)=O + hydrogen peroxide (OO) → CC(CS(C)=O)S(C)(=O)=O + water (O)	-52.2
CSCC(C)S(C)(=O)=O + chlorine (ClCl) → CSCC(CCl)S(C)(=O)=O + hydrogen chloride (Cl)	-27.0
CSCC(C)S(C)(=O)=O + methane (C) → CC(C)S(C)(=O)=O + dimethyl sulfide (CSC)	2.8